Computed bond lengths and angles (isolated molecules, atoms numbered as in the SMILES, hydrogens last):

CN(/C=C/c1ccc(F)cc1)C[Si](C)(C)C

bond      length (Å)
C1-N2     1.441
N2-C3     1.370
C3=C4     1.350
C4-C5     1.463
C5:C6     1.400
C6:C7     1.389
C7:C8     1.382
C8-F9     1.347
C8:C10    1.383
C10:C11   1.389
N2-C12    1.463
C12-Si13  1.900
Si13-C14  1.865
Si13-C15  1.870
Si13-C16  1.869
C11:C5    1.401

angle       value (degrees)
C1-N2-C3    117.8
C1-N2-C12   117.1
C3-N2-C12   117.8
N2-C3-C4    126.8
C3-C4-C5    123.7
C4-C5-C6    119.3
C4-C5-C11   123.1
C6-C5-C11   117.6
C5-C6-C7    121.8
C6-C7-C8    118.5
C7-C8-F9    119.1
C7-C8-C10   121.8
F9-C8-C10   119.0
C8-C10-C11  118.8

CC(C)C[C@@H](CC=O)c1ccc(F)cc1

bond     length (Å)
C1-C2    1.524
C2-C3    1.524
C2-C4    1.527
C4-C5    1.533
C5-C6    1.536
C6-C7    1.502
C7=O8    1.207
C5-C9    1.510
C9:C10   1.397
C10:C11  1.389
C11:C12  1.384
C12-F13  1.343
C12:C14  1.381
C14:C15  1.392
C15:C9   1.393

angle        value (degrees)
C1-C2-C3     110.4
C1-C2-C4     109.8
C3-C2-C4     111.9
C2-C4-C5     115.1
C4-C5-C6     110.4
C4-C5-C9     112.0
C6-C5-C9     110.9
C5-C6-C7     111.3
C6-C7-O8     124.9
C5-C9-C10    120.8
C5-C9-C15    120.9
C10-C9-C15   118.3
C9-C10-C11   121.2
C10-C11-C12  118.5